**Reaction thermochemistry (computed, gas phase, 298.15 K, machine-learned potential, ±0.7 kcal/mol)**

reaction,type,ΔH (kcal/mol),Gibbs energy of reaction (kcal/mol)
CO + CS(=O)(=O)C1CCCCC1C(=O)O = COC(=O)C1CCCCC1S(C)(=O)=O + O,reverse of the hydrolysis of the C(=O)-O bond,-5.5,-4.2
CC1CCCCC1S(C)(=O)=O + COC=O = COC(=O)C1CCCCC1S(C)(=O)=O + C,reverse of the exchange of groups with methane,-10.5,-8.2
CO + CSC1CCCCC1C(=O)O = COC(=O)C1CCCCC1SC + O,reverse of the hydrolysis of the C(=O)-O bond,-5.5,-4.1
COC(=O)C1CCCCC1S(C)=O + O = COC(=O)C1CCCCC1SC + OO,reverse of the oxidation of the sulfur atom with hydrogen peroxide,52.2,50.9
COC(=O)C1CCCCC1N + 2 O = COC(=O)C1CCCCC1[N+](=O)[O-] + 3 [H][H],reverse of the reduction of the nitro group with hydrogen,103.7,100.2
COC(=O)C1C(Cl)CCCC1[N+](=O)[O-] + Cl = COC(=O)C1CCCCC1[N+](=O)[O-] + ClCl,reverse of the chlorination of a saturated carbon,30.0,29.1
CC1CCCCC1c1ccccc1 + COC=O = COC(=O)C1CCCCC1c1ccccc1 + C,reverse of the exchange of groups with methane,-9.4,-7.2
CO + O=C(O)C1CCCCC1c1ccccc1 = COC(=O)C1CCCCC1c1ccccc1 + O,reverse of the hydrolysis of the C(=O)-O bond,-5.3,-3.9
COC1C(C)CCCC1Cl + Cl = COC1CCCCC1C + ClCl,reverse of the chlorination of a saturated carbon,31.0,30.2
COC1CC(Cl)CCC1C + Cl = COC1CCCCC1C + ClCl,reverse of the chlorination of a saturated carbon,32.1,31.4
COC1(Cl)CCCCC1C#N + Cl = COC1CCCCC1C#N + ClCl,reverse of the chlorination of a saturated carbon,33.8,32.5
COC1CCCCC1C(N)=O = COC1CCCCC1C#N + O,reverse of the addition of water to the C≡N bond,18.1,6.1